# Isomers (computed, gas phase, 298.15 K)

## C9H7F3 (±0.5 kcal/mol)

isomer: relative enthalpy (kcal/mol)
FC(F)(F)[C@H]1Cc2ccccc21: 7.5
C=Cc1ccccc1C(F)(F)F: 0.0

## C12H19PS (±0.6 kcal/mol)

CP(C)C[C@](C)(CS)c1ccccc1: 1.3
CP(C)[C@@H]1CC[C@@H](c2cccs2)CC1: 0.0

## C12H13N (±0.6 kcal/mol)

CC#C/C(C)=C\c1ccc(N)cc1: 27.3
CC#CCC(=N)c1ccc(C)cc1: 26.8
CC/C(C)=C/c1ccc(C#N)cc1: 0.0

## C14H13NO3 (±0.3 kcal/mol)

C#CC/C=C/OCC(=C)c1ccc([N+](=O)[O-])cc1: 1.5
C#CC/C=C\OCC(=C)c1ccc([N+](=O)[O-])cc1: 0.0

## C9H11NO2 (±0.2 kcal/mol)

C#C[C@H](C=C)N/C=C/CC(=O)O: 0.8
C#C[C@H](C=C)N/C=C\CC(=O)O: 0.0

## C7H12O6 (±0.6 kcal/mol)

COCCOC(=O)OCCC(=O)O: 22.8
CC(=O)OCOCOCCC(=O)O: 22.6
CC(=O)OCOC(=O)OCCCO: 16.1
O=C(O)CCOC(=O)OCCCO: 12.3
CC(=O)O[C@H](O)[C@@H](O)CCC(=O)O: 0.0

## C16H16O (±0.3 kcal/mol)

c1ccc([C@H]2CO[C@@H](c3ccccc3)C2)cc1: 0.3
c1ccc([C@H]2CO[C@H](c3ccccc3)C2)cc1: 0.0

## C8H16O2 (±0.2 kcal/mol)

CO[C@H]1CCC[C@@H](CO)C1: 0.0
CO[C@H]1CCC[C@H](CO)C1: 0.0